**Computed conformers of FC(F)(F)Oc1ccc2ccncc2c1 (isolated molecules, atoms numbered as in the SMILES, hydrogens last, ±0.4 kJ/mol)**

conformer  shape                                energy above the lowest (kJ/mol)
1          F1-C2-O5-C6 -61°; C2-O5-C6-C7 -180°  0.0
2          F1-C2-O5-C6 -180°; C2-O5-C6-C7 0°    3.5